Calculated positions (Å), a molecule relaxed and distorted. Atoms in the order of the SMILES, hydrogens last

C=C(C#N)CO/C=C\P(C)C

Relaxed:
atom x y z
C1 2.35 0.39 -1.26
C2 1.63 1.06 -2.16
C3 2.27 1.84 -3.19
N4 2.73 2.48 -4.04
C5 0.12 1.07 -2.21
O6 -0.44 0.39 -1.12
C7 -0.51 1.12 0.04
C8 -0.52 0.52 1.23
P9 -0.26 -1.26 1.43
C10 -1.82 -1.92 0.73
C11 -0.65 -1.40 3.22
H12 1.86 -0.20 -0.50
H13 3.43 0.42 -1.28
H14 -0.22 0.56 -3.11
H15 -0.24 2.10 -2.25
H16 -0.60 2.20 -0.10
H17 -0.63 1.16 2.10
H18 -1.82 -1.75 -0.35
H19 -1.86 -3.00 0.91
H20 -2.70 -1.45 1.17
H21 -1.61 -0.96 3.46
H22 0.13 -0.90 3.80
H23 -0.65 -2.45 3.50

8.96 eV higher:
atom x y z
C1 2.33 0.46 -1.20
C2 1.69 1.08 -2.05
C3 2.23 1.89 -3.08
N4 2.60 2.47 -4.07
C5 0.06 1.06 -2.26
O6 -0.43 0.27 -1.02
C7 -0.60 1.09 0.18
C8 -0.41 0.52 1.16
P9 -0.16 -1.27 1.58
C10 -1.68 -1.97 0.80
C11 -0.74 -1.37 3.22
H12 1.92 -0.19 -0.38
H13 3.52 0.35 -1.34
H14 -0.08 0.67 -2.98
H15 -0.20 2.26 -2.13
H16 -0.58 2.27 -0.15
H17 -0.58 1.15 1.87
H18 -1.67 -1.75 -0.45
H19 -1.80 -2.96 0.97
H20 -2.79 -1.43 1.21
H21 -1.51 -0.96 3.44
H22 0.20 -0.85 3.94
H23 -0.57 -2.56 3.67